Geometry (computed, gas phase, Å, at the energy minimum)

28
C12H12FNO2
O 0.989 -0.415 -2.022
C 0.046 1.217 2.213
H 0.005 -1.501 1.003
H -2.462 1.155 -0.057
H 1.413 -2.080 -4.802
H -3.812 1.313 2.026
C 0.752 -1.413 -2.902
H -0.123 1.680 -1.069
C 0.177 -0.411 -0.839
C 0.241 1.007 -0.292
N 3.090 -0.932 0.994
H -0.844 -0.675 -1.115
C 1.670 -1.314 -4.080
H 1.593 -0.326 -4.528
C -2.733 1.282 2.060
O -0.086 -2.260 -2.729
F -2.815 1.423 4.401
H 1.126 1.190 2.276
C -2.082 1.336 3.279
H 0.650 -2.448 -0.336
H 2.698 -1.445 -3.745
C -0.572 1.157 0.965
C 2.027 -1.189 0.618
H 1.284 1.261 -0.102
C -0.704 1.309 3.382
C 0.673 -1.471 0.143
H -0.236 1.360 4.353
C -1.966 1.193 0.905
SMILES: CC(=O)O[C@@H](CC#N)Cc1ccc(F)cc1

15
C3H9ClOSi
H -0.389 -1.520 -1.718
Cl -0.344 0.913 2.463
C 1.024 -0.630 -0.349
H 1.650 2.031 -0.166
C -0.075 -1.630 -0.681
H -0.967 2.637 0.988
H -1.786 1.108 0.614
Si 0.485 1.159 -0.421
O -1.251 -1.420 0.091
C -0.833 1.566 0.859
H 0.285 -2.654 -0.552
H 1.860 -0.766 -1.042
H 1.421 -0.829 0.650
H -1.007 -1.444 1.019
H -0.075 1.479 -1.753
SMILES: OCC[SiH2]CCl

51
C20H29NO
H 4.702 -5.360 1.480
H -2.303 2.151 -4.161
H 1.344 2.942 2.237
H 3.905 -3.144 0.696
H -2.966 0.231 0.223
C -1.193 -0.112 1.411
H 0.180 -1.408 -1.487
C -0.436 0.603 -1.807
H -2.849 1.209 1.658
H -1.343 -0.210 -3.580
C 0.495 -1.838 0.956
H 0.735 0.192 0.498
C 0.682 3.778 2.018
C 3.014 -5.688 2.766
H -1.182 3.479 -4.409
H -0.462 3.353 -2.042
O -0.528 2.497 0.438
H 0.441 -3.511 3.165
C -0.242 1.549 -4.151
C -1.568 1.594 -1.514
H -0.244 1.293 -5.212
H 0.401 -0.409 -3.512
H 0.507 1.098 -1.550
H -0.180 -2.705 0.936
C -2.264 0.809 0.827
H 1.237 -5.711 3.970
C -0.067 -0.545 0.459
C 3.324 -3.725 1.398
C -1.751 1.962 -0.042
C 1.361 -3.932 2.782
H -2.509 1.118 -1.823
H 0.732 1.998 -3.933
C 1.817 -5.164 3.239
H 3.367 -6.645 3.122
C -0.681 3.275 1.609
H 1.123 4.364 1.214
C -1.388 2.862 -2.351
H -0.730 0.360 2.279
H -1.500 -1.142 -1.074
H -1.362 4.111 1.405
C -0.409 0.294 -3.305
H 0.605 4.404 2.905
C -0.500 -0.699 -1.006
H -1.125 2.677 2.412
H -2.204 3.557 -2.136
H -1.704 -1.004 1.788
C -1.339 2.559 -3.843
N 1.693 -1.949 1.370
C 3.765 -4.963 1.844
C 2.107 -3.212 1.848
H -2.509 2.759 -0.016
SMILES: CCO[C@@H]1CC[C@@H](/C=N/c2ccccc2)C[C@H]2CCCC[C@@H]21

51
C15H29FN3OPS
C -2.961 -1.118 2.235
H 3.570 2.323 0.171
H 2.004 -0.500 2.245
H 4.841 -0.008 -1.027
P 0.914 0.786 -2.546
H -1.742 0.359 -1.690
H 5.266 1.686 -1.351
C -0.141 1.726 3.789
C -0.061 -0.775 -2.371
H -3.191 0.013 -3.676
C -2.320 -1.672 -1.665
H 3.193 0.769 0.493
H -1.962 0.341 1.246
H -0.774 -0.859 3.612
C 0.105 2.769 1.092
H -2.650 -2.954 -3.384
C -2.119 -0.181 -3.717
H -3.915 -0.803 1.817
H -2.619 -2.007 1.689
H -3.380 -1.423 -1.580
H -1.630 0.702 -4.126
H 0.194 -1.414 -3.221
H -1.150 2.093 3.607
H 2.549 -0.486 -1.272
H 1.664 -0.324 3.970
H 2.829 -0.638 -3.020
S 0.249 3.077 -0.582
H 2.417 1.005 3.080
N 0.619 0.692 0.235
H -3.128 -1.408 3.272
C -1.573 -0.513 -2.331
H -0.135 1.214 4.751
H -1.951 -1.002 -4.415
C 0.607 1.417 -0.856
O 3.539 1.111 -2.175
H -1.156 -3.303 -2.491
C 0.336 1.444 1.352
C -0.689 -0.421 2.614
C 0.292 0.757 2.695
C 2.589 0.066 -2.216
F -2.859 -3.975 -1.673
H 0.261 -1.278 -1.456
H 0.544 2.571 3.858
H -0.264 -1.192 1.955
C 1.682 0.201 3.014
N -2.018 -0.010 2.195
H -0.146 3.549 1.789
N 3.941 1.382 0.198
C -2.195 -2.989 -2.395
C 4.457 1.012 -1.085
H -1.936 -1.809 -0.652
SMILES: CNCC(C)(C)c1csc([P@@](COCN)C[C@@H](C)CCF)n1

19
C5H10O2S2
C -0.715 2.439 -0.048
C 0.648 2.006 0.460
H -1.279 2.938 0.740
H -1.215 -2.392 -0.927
H 0.513 1.357 1.332
O 0.501 -1.228 -1.335
O 1.449 1.403 -0.524
S -2.031 -0.130 0.880
C -0.622 -1.282 0.880
H 0.282 -0.785 1.229
H -0.908 -2.037 1.617
C -0.360 -1.939 -0.439
H 1.028 0.587 -0.829
S -1.717 1.083 -0.720
H -0.603 3.120 -0.893
H 1.771 -2.319 -0.025
H 1.091 -3.265 -1.448
H 1.188 2.890 0.799
C 0.978 -2.446 -0.752
SMILES: OCCSSC[C@@H]1CO1